## Conformers (computed, isolated molecules, atoms numbered as in the SMILES, hydrogens last, ±0.4 kJ/mol)

### C#COC(=O)[C@@H]1S[C@H](B(O)O)c2[nH]c(C#N)nc2[C@@]1(N)NC(C)=O

conformer  shape                                                                                                                          energy above the lowest (kJ/mol)
1          C2-O3-C4-O5 4°; O3-C4-C6-S7 -162°; S7-C8-B9-O10 36°; C8-B9-O10-H28 -3°; C8-B9-O11-H29 -177°; hydrogen bond N13-H···O11 2.16 Å  0.00
2          C2-O3-C4-O5 -1°; O3-C4-C6-S7 25°; S7-C8-B9-O10 36°; C8-B9-O10-H28 -3°; C8-B9-O11-H29 -177°; hydrogen bond N13-H···O11 2.16 Å   1.46
3          C2-O3-C4-O5 1°; O3-C4-C6-S7 -125°; S7-C8-B9-O10 -10°; C8-B9-O10-H28 -2°; C8-B9-O11-H29 178°; hydrogen bond N20-H···O5 2.22 Å   6.15
4          C2-O3-C4-O5 -4°; O3-C4-C6-S7 76°; S7-C8-B9-O10 99°; C8-B9-O10-H28 -176°; C8-B9-O11-H29 6°                                      33.10

### COC1(C=O)CCCC1

conformer  shape                                energy above the lowest (kJ/mol)
1          C1-O2-C3-C4 -64°; O2-C3-C4-O5 150°   0.00
2          C1-O2-C3-C4 -71°; O2-C3-C4-O5 -1°    3.30
3          C1-O2-C3-C4 173°; O2-C3-C4-O5 -161°  4.04
4          C1-O2-C3-C4 -64°; O2-C3-C4-O5 -7°    5.39

### CSC[C@@H](N)C#N

conformer  shape                                                  energy above the lowest (kJ/mol)
1          C1-S2-C3-C4 -90°; S2-C3-C4-N5 -59°; C3-C4-N5-H14 61°   0.00
2          C1-S2-C3-C4 92°; S2-C3-C4-N5 173°; C3-C4-N5-H14 -175°  4.66
3          C1-S2-C3-C4 98°; S2-C3-C4-N5 -55°; C3-C4-N5-H14 67°    5.52
4          C1-S2-C3-C4 75°; S2-C3-C4-N5 64°; C3-C4-N5-H14 -59°    5.84
5          C1-S2-C3-C4 -76°; S2-C3-C4-N5 173°; C3-C4-N5-H14 66°   7.74

### CN(C)[C@@H]1CCC[C@H]([N+](=O)[O-])O1

conformer  shape                                                                          energy above the lowest (kJ/mol)
1          C1-N2-C4-C5 -172°; C7-C8-N9-O10 79°; N2 on C4 equatorial; N9 on C8 equatorial  0.00
2          C1-N2-C4-C5 59°; C7-C8-N9-O10 65°                                              5.49
3          C1-N2-C4-C5 -180°; C7-C8-N9-O10 73°; N2 on C4 equatorial; N9 on C8 equatorial  12.79
4          C1-N2-C4-C5 -58°; C7-C8-N9-O10 -93°                                            18.26